**Computed enthalpies of isomers of C11H8ClNO (isolated molecules, 298.15 K, ±0.03 eV)**

isomer                     ΔH relative to the lowest isomer listed (eV)
CC(=O)c1ccc2ccc(Cl)cc2n1   0.030
C=Cc1cc(-c2ccc(Cl)cc2)on1  2.091
CC(=O)c1ccc2ccc(Cl)nc2c1   0.000